# Vibrations, computed (isolated molecules, harmonic)

## NC(=O)[C@@]1(SC[C@@H](F)CO)[C@@H](Cc2nnns2)[C@@H]1C(F)F, C10H13F3N4O2S2

Frequencies (harmonic, cm-1): 31, 53, 59, 66, 73, 88, 97, 106, 112, 126, 140, 160, 175, 181, 229, 247, 250, 271, 294, 333, 342, 353, 384, 406, 444, 450, 473, 503, 534, 568, 576, 616, 625, 636, 665, 672, 722, 736, 760, 772, 786, 830, 850, 883, 910, 941, 949, 954, 996, 1012, 1044, 1072, 1074, 1109, 1112, 1115, 1122, 1142, 1151, 1190, 1202, 1236, 1250, 1257, 1270, 1270, 1280, 1332, 1367, 1382, 1385, 1388, 1406, 1419, 1429, 1437, 1444, 1472, 1475, 1490, 1491, 1604, 1732, 3025, 3052, 3065, 3067, 3088, 3090, 3126, 3162, 3165, 3180, 3586, 3720, 3730
Zero-point energy: 650 kJ/mol
Entropy at 298.15 K (vibrations below 60 cm^-1 counted as 60): 628.1 J/(mol K)
Rotational constants (GHz): 0.393, 0.224, 0.191

## NC(=O)[C@@]1(SC[C@@H](F)CO)[C@H](Cc2nnns2)[C@@H]1C(F)F, C10H13F3N4O2S2

Frequencies (harmonic, cm-1): 22, 33, 35, 51, 54, 62, 73, 94, 102, 110, 126, 138, 160, 189, 194, 214, 246, 268, 301, 320, 377, 392, 408, 425, 437, 453, 461, 473, 500, 511, 551, 563, 586, 627, 634, 650, 668, 704, 745, 767, 775, 846, 868, 904, 927, 937, 943, 983, 1035, 1040, 1055, 1068, 1098, 1107, 1113, 1115, 1128, 1132, 1140, 1184, 1198, 1208, 1233, 1255, 1286, 1287, 1290, 1320, 1340, 1348, 1381, 1396, 1404, 1413, 1421, 1427, 1464, 1467, 1482, 1499, 1516, 1608, 1754, 3044, 3055, 3067, 3081, 3109, 3117, 3127, 3136, 3160, 3178, 3583, 3723, 3791
Zero-point energy: 648 kJ/mol
Entropy at 298.15 K (vibrations below 60 cm^-1 counted as 60): 646.3 J/(mol K)
Rotational constants (GHz): 0.317, 0.206, 0.170

## NC(=O)[C@@]1(SC[C@H](F)CO)[C@H](Cc2nnns2)[C@H]1C(F)F, C10H13F3N4O2S2

Frequencies (harmonic, cm-1): 13, 29, 37, 46, 52, 60, 69, 80, 99, 111, 126, 153, 169, 184, 221, 235, 243, 275, 277, 300, 319, 367, 376, 414, 419, 451, 464, 503, 517, 524, 529, 545, 584, 590, 611, 658, 663, 708, 772, 781, 788, 824, 862, 892, 916, 933, 971, 1018, 1048, 1048, 1063, 1064, 1078, 1101, 1105, 1112, 1125, 1131, 1147, 1178, 1189, 1201, 1236, 1246, 1258, 1277, 1289, 1312, 1350, 1370, 1382, 1388, 1392, 1405, 1431, 1445, 1464, 1479, 1492, 1505, 1508, 1614, 1757, 3029, 3047, 3060, 3087, 3093, 3124, 3127, 3135, 3150, 3182, 3582, 3717, 3832
Zero-point energy: 647 kJ/mol
Entropy at 298.15 K (vibrations below 60 cm^-1 counted as 60): 650.4 J/(mol K)
Rotational constants (GHz): 0.278, 0.218, 0.137

## CCCCCCCO, C7H16O

Frequencies (harmonic, cm-1): 53, 58, 87, 131, 132, 168, 233, 248, 269, 289, 394, 436, 527, 734, 745, 791, 868, 881, 916, 952, 1024, 1033, 1063, 1075, 1092, 1109, 1139, 1162, 1214, 1233, 1269, 1289, 1322, 1328, 1336, 1344, 1376, 1391, 1410, 1415, 1419, 1424, 1480, 1490, 1493, 1501, 1508, 1511, 1515, 1519, 3004, 3006, 3008, 3017, 3025, 3027, 3034, 3034, 3041, 3059, 3072, 3081, 3104, 3107, 3115, 3853
Zero-point energy: 586 kJ/mol
Entropy at 298.15 K (vibrations below 60 cm^-1 counted as 60): 426.4 J/(mol K)
Rotational constants (GHz): 7.216, 0.548, 0.529